Reaction enthalpies from bond strengths, calculated (isolated molecules, 298.15 K, bond dissociation enthalpies in kcal/mol, ±0.5 kcal/mol)

C=CCC1C2C=CC21 + OO (hydrogen peroxide) -> C=CO (vinyl alcohol) + OCC1C2C=CC21
Broken: C-C in C=CCC1C2C=CC21 97.1, O-O in OO (hydrogen peroxide) 50.1
Formed: C-O in C=CO (vinyl alcohol) 109.7, C-O in OCC1C2C=CC21 90.6
ΔH = 147.2 - 200.3 = -53.1 kcal/mol